Molecules relaxed and distorted, calculated positions (bohr). Atoms in the order of the SMILES, hydrogens last

CC#CCCl

Relaxed:
atom	x (bohr)	y (bohr)	z (bohr)
C1	-3.592	1.295	1.008
C2	-1.079	0.465	0.240
C3	0.997	-0.231	-0.387
C4	3.496	-1.061	-1.146
Cl5	4.484	-3.815	0.568
H6	-3.511	3.158	1.876
H7	-4.393	-0.018	2.373
H8	-4.854	1.389	-0.613
H9	3.545	-1.567	-3.133
H10	4.907	0.383	-0.781

0.2879 hartree higher:
atom	x (bohr)	y (bohr)	z (bohr)
C1	-3.592	1.295	1.008
C2	-1.079	0.465	0.240
C3	1.620	-0.440	-0.576
C4	3.496	-1.061	-1.146
Cl5	4.484	-3.815	0.568
H6	-3.511	3.158	1.876
H7	-4.393	-0.018	2.373
H8	-4.854	1.389	-0.613
H9	3.545	-1.567	-3.133
H10	4.907	0.383	-0.781

CSCC(=O)O

Relaxed:
atom	x (bohr)	y (bohr)	z (bohr)
C1	-2.651	-2.145	1.265
S2	0.183	-2.940	-0.444
C3	0.754	0.047	-2.004
C4	1.540	2.003	-0.108
O5	0.104	3.314	1.075
O6	4.064	2.095	0.189
H7	-2.317	-0.604	2.579
H8	-4.161	-1.643	-0.037
H9	-3.190	-3.834	2.305
H10	2.253	-0.287	-3.367
H11	-0.955	0.675	-2.959
H12	4.382	3.317	1.504

0.0172 hartree higher:
atom	x (bohr)	y (bohr)	z (bohr)
C1	-2.651	-2.145	1.265
S2	0.183	-2.940	-0.444
C3	0.754	0.047	-2.004
C4	1.540	2.003	-0.108
O5	0.219	3.210	0.980
O6	4.064	2.095	0.189
H7	-2.317	-0.604	2.579
H8	-4.161	-1.643	-0.037
H9	-3.190	-3.834	2.305
H10	2.253	-0.287	-3.367
H11	-0.955	0.675	-2.959
H12	4.382	3.317	1.504

FCCO[SiH2]C1CCC1

Relaxed:
atom	x (bohr)	y (bohr)	z (bohr)
F1	2.024	0.614	4.277
C2	4.507	0.294	3.480
C3	4.965	1.842	1.143
O4	3.636	0.878	-0.950
Si5	0.820	1.834	-1.867
C6	-1.830	0.092	-0.390
C7	-4.479	0.272	-1.667
C8	-4.869	-2.556	-1.073
C9	-1.980	-2.820	-0.783
H10	4.785	-1.707	3.094
H11	5.743	0.905	5.011
H12	6.981	1.785	0.708
H13	4.441	3.808	1.514
H14	0.740	1.362	-4.617
H15	0.626	4.584	-1.352
H16	-1.989	0.527	1.617
H17	-5.820	1.616	-0.882
H18	-4.323	0.593	-3.699
H19	-5.810	-2.799	0.742
H20	-5.812	-3.720	-2.483
H21	-1.265	-4.007	0.736
H22	-1.096	-3.395	-2.554

0.3269 hartree higher:
atom	x (bohr)	y (bohr)	z (bohr)
F1	2.001	0.546	4.216
C2	4.606	0.274	3.456
C3	5.085	1.972	1.000
O4	3.617	0.740	-0.886
Si5	0.684	1.631	-1.750
C6	-1.581	0.051	-0.323
C7	-4.372	0.477	-1.847
C8	-5.050	-2.685	-1.418
C9	-1.857	-2.760	-0.667
H10	4.992	-1.930	3.359
H11	5.532	0.972	5.078
H12	6.528	1.764	1.027
H13	4.359	4.130	1.546
H14	0.362	1.419	-4.522
H15	0.489	4.277	-1.525
H16	-1.748	0.575	1.947
H17	-5.701	1.784	-1.132
H18	-4.407	0.531	-3.693
H19	-5.614	-2.528	0.677
H20	-6.008	-3.681	-2.400
H21	-1.125	-4.089	0.407
H22	-1.033	-3.448	-2.890

OCC[C@H](F)C(F)F

Relaxed:
atom	x (bohr)	y (bohr)	z (bohr)
O1	-2.564	2.918	-1.908
C2	-2.160	0.321	-2.475
C3	-1.041	-0.899	-0.144
C4	1.472	0.260	0.540
F5	3.215	-0.210	-1.367
C6	2.596	-0.797	2.946
F7	1.147	-0.060	4.930
F8	2.601	-3.357	2.906
H9	-3.179	3.748	-3.394
H10	-3.939	-0.609	-2.953
H11	-0.863	0.114	-4.066
H12	-0.789	-2.916	-0.466
H13	-2.328	-0.653	1.446
H14	1.308	2.302	0.746
H15	4.527	-0.159	3.254

0.1278 hartree higher:
atom	x (bohr)	y (bohr)	z (bohr)
O1	-2.670	2.994	-1.873
C2	-2.005	0.341	-2.442
C3	-1.018	-1.261	-0.095
C4	1.606	0.173	0.531
F5	3.014	0.036	-1.295
C6	2.753	-0.644	2.921
F7	0.892	-0.001	4.945
F8	2.798	-3.406	2.930
H9	-3.053	3.793	-3.436
H10	-4.217	-0.533	-3.099
H11	-0.534	-0.126	-3.950
H12	-0.759	-2.898	-0.538
H13	-2.225	-0.728	1.417
H14	1.448	2.293	0.847
H15	4.528	-0.190	3.399